## Proton affinities (calculated, gas phase, 298.15 K, ±0.5 kcal/mol)

### CP(C)c1cn[nH]c1

| ion formed | atom | proton affinity (kcal/mol) |
| --- | --- | --- |
| C[PH+](C)c1cn[nH]c1 | P | 228.6 |
| CP(C)c1c[nH][nH+]c1 | N | 215.5 |

### CP(C)c1cn[nH]c1S

| ion formed | atom | proton affinity (kcal/mol) |
| --- | --- | --- |
| C[PH+](C)c1cn[nH]c1S | P | 228.8 |
| CP(C)c1c[nH+][nH]c1S | N | 217.6 |

### CP(C)c1cn[nH]n1

| ion formed | atom | proton affinity (kcal/mol) |
| --- | --- | --- |
| C[PH+](C)c1cn[nH]n1 | P | 223.4 |
| CP(C)c1cn[nH][nH+]1 | N | 205.2 |
| CP(C)c1c[nH+][nH]n1 | N | 202.3 |

### CP(C)c1cnc2c(c1)CCCCN2

| ion formed | atom | proton affinity (kcal/mol) |
| --- | --- | --- |
| C[PH+](C)c1cnc2c(c1)CCCCN2 | P | 234.5 |
| CP(C)c1c[nH+]c2c(c1)CCCCN2 | N | 232.5 |
| CP(C)c1cnc2c(c1)CCCC[NH2+]2 | N | 222.3 |

### CP(C)c1cncc2cccc(C#Cc3ccccn3)c12

| ion formed | atom | proton affinity (kcal/mol) |
| --- | --- | --- |
| C[PH+](C)c1cncc2cccc(C#Cc3ccccn3)c12 | P | 241.6 |
| CP(C)c1cncc2cccc(C#Cc3cccc[nH+]3)c12 | N | 236.9 |
| CP(C)c1c[nH+]cc2cccc(C#Cc3ccccn3)c12 | N | 233.1 |

### CP(C)c1cncnc1

| ion formed | atom | proton affinity (kcal/mol) |
| --- | --- | --- |
| C[PH+](C)c1cncnc1 | P | 220.0 |
| CP(C)c1cnc[nH+]c1 | N | 217.5 |

### CP(C)c1cnnc2cnccc12

| ion formed | atom | proton affinity (kcal/mol) |
| --- | --- | --- |
| CP(C)c1c[nH+]nc2cnccc12 | N | 224.0 |
| CP(C)c1cn[nH+]c2cnccc12 | N | 222.8 |
| CP(C)c1cnnc2c[nH+]ccc12 | N | 221.7 |
| C[PH+](C)c1cnnc2cnccc12 | P | 216.9 |